Computed isomers (gas phase, 298.15 K)

C11H16N6O3 (±4 kJ/mol)

| isomer | enthalpy above the lowest of these (kJ/mol) |
| --- | --- |
| COC(=O)[C@H]1[C@H](NN)CCCN1C(=O)c1cnnnc1 | 0.0 |
| C[C@](CO)(CC#N)c1ncc([C@@](C)(N)O/C=N/O)nn1 | 19.0 |
| O/N=C/[C@H]1[C@@H]2NCOC[C@H]2NC[C@@H]1/N=C\c1nnco1 | 92.6 |
| CNc1cccc(OCc2nnno2)c1NNCCO | 129.0 |

C13H23NO2S (±3 kJ/mol)

| isomer | enthalpy above the lowest of these (kJ/mol) |
| --- | --- |
| O=S(=O)(C1CCCC1)[C@H]1C[C@@H]2CCNC[C@@H]2C1 | 0.0 |
| O=S(=O)(NC1CCCCCC1)[C@]12CCC[C@H]1C2 | 60.1 |
| OC[C@H]1C[C@H]1NC[C@H]1COCC[C@H]2CCS[C@@H]21 | 146.9 |

C7H7F2NO4 (±3 kJ/mol)

| isomer | enthalpy above the lowest of these (kJ/mol) |
| --- | --- |
| O=C(O)C[C@H]1C(=O)NC(=O)[C@@H]1C(F)F | 0.0 |
| CC(=O)O[C@H]1C(=O)NC(=O)[C@@H]1C(F)F | 53.2 |
| O=C(OCC(O)(F)F)c1ccc(O)[nH]1 | 111.3 |

C16H27N5O2 (±1.4 kJ/mol)

| isomer | enthalpy above the lowest of these (kJ/mol) |
| --- | --- |
| C[C@@H](C[C@@H](C)[C@H](C(=O)C(N)=O)[C@H](C)c1nnc[nH]1)[C@H]1CCNC1 | 0.0 |
| C[C@H](C[C@@H](C)[C@@H](C(=O)C(N)=O)[C@H](C)c1nnc[nH]1)[C@H]1CCNC1 | 9.1 |
| C[C@@H](C[C@H](C)[C@H](C(=O)C(N)=O)[C@H](C)c1nnc[nH]1)[C@H]1CCNC1 | 9.3 |
| C[C@H](C[C@@H](C)[C@H](C(=O)C(N)=O)[C@H](C)c1nnc[nH]1)[C@@H]1CCNC1 | 11.2 |

C11H7F3N4O3S (±1.3 kJ/mol)

| isomer | enthalpy above the lowest of these (kJ/mol) |
| --- | --- |
| C/C(=C\C(F)(F)F)c1nnnc(C(=O)Oc2cscn2)c1O | 0.0 |
| C/C(=C/C(F)(F)F)c1nnnc(C(=O)Oc2cscn2)c1O | 1.8 |

C10H14N2O3S2 (±3 kJ/mol)

| isomer | enthalpy above the lowest of these (kJ/mol) |
| --- | --- |
| CSc1cccc(S(=O)(=O)NCNC(C)=O)c1 | 0.0 |
| CSCNS(=O)(=O)c1cccc(NC(C)=O)c1 | 24.7 |
| NS(=O)(=O)c1nc(C(=O)C2CCCCC2)cs1 | 47.8 |
| CO/C=C\c1nnc(OCS[C@H]2CCCO2)s1 | 270.8 |
| CSc1nc(NOC[C@H]2CCCO2)sc1C=O | 272.2 |

C7H5N3O4 (±3 kJ/mol)

| isomer | enthalpy above the lowest of these (kJ/mol) |
| --- | --- |
| COC(=O)c1nc2nncc(O)c2o1 | 0.0 |
| CC(=O)c1cc([N+](=O)[O-])nc(C=O)n1 | 182.7 |

C6H10ClNO2 (±0.8 kJ/mol)

| isomer | enthalpy above the lowest of these (kJ/mol) |
| --- | --- |
| COC/C=N\C(=O)CCCl | 0.0 |
| COC/C=N/C(=O)CCCl | 0.3 |